## Computed bond lengths and angles (isolated molecules, atoms numbered as in the SMILES, hydrogens last)

### CP(C)c1cncc([C@H](CO)S(C)(=O)=O)c1

bond,length (Å)
C1-P2,1.838
P2-C3,1.838
P2-C4,1.835
C4:C5,1.396
C5:N6,1.337
N6:C7,1.331
C7:C8,1.396
C8-C9,1.500
C9-C10,1.540
C10-O11,1.404
C9-S12,1.797
S12-C13,1.763
S12=O14,1.441
S12=O15,1.435
C8:C16,1.392
C16:C4,1.393

angle,value (degrees)
C1-P2-C3,99.2
C1-P2-C4,99.7
C3-P2-C4,99.7
P2-C4-C5,119.0
P2-C4-C16,123.7
C5-C4-C16,117.3
C4-C5-N6,124.3
C5-N6-C7,117.0
N6-C7-C8,124.1
C7-C8-C9,119.9
C7-C8-C16,117.7
C9-C8-C16,122.4
C8-C9-C10,113.7
C8-C9-S12,111.5

### CP(C)c1cncc(/N=N/c2cccnc2)n1

bond,length (Å)
C1-P2,1.836
P2-C3,1.835
P2-C4,1.844
C4:C5,1.393
C5:N6,1.339
N6:C7,1.327
C7:C8,1.401
C8-N9,1.424
N9=N10,1.252
N10-C11,1.418
C11:C12,1.394
C12:C13,1.382
C13:C14,1.395
C14:N15,1.334
N15:C16,1.334
C8:N17,1.324
N17:C4,1.341
C16:C11,1.391

angle,value (degrees)
C1-P2-C3,98.9
C1-P2-C4,97.9
C3-P2-C4,98.4
P2-C4-C5,120.2
P2-C4-N17,119.4
C5-C4-N17,120.5
C4-C5-N6,122.8
C5-N6-C7,116.2
N6-C7-C8,121.2
C7-C8-N9,123.4
C7-C8-N17,122.4
N9-C8-N17,114.2
C8-N9-N10,112.8
N9-N10-C11,113.9

### CP(C)c1cncc(NC(=O)N[C@]2(S)CN[C@H]2C=O)c1

bond,length (Å)
C1-P2,1.838
P2-C3,1.838
P2-C4,1.833
C4:C5,1.392
C5:N6,1.339
N6:C7,1.326
C7:C8,1.401
C8-N9,1.403
N9-C10,1.365
C10=O11,1.218
C10-N12,1.392
N12-C13,1.439
C13-S14,1.816
C13-C15,1.551
C15-N16,1.485
N16-C17,1.470
C17-C18,1.507
C18=O19,1.208
C8:C20,1.389
C20:C4,1.397
C17-C13,1.569

angle,value (degrees)
C1-P2-C3,98.8
C1-P2-C4,100.1
C3-P2-C4,100.0
P2-C4-C5,118.5
P2-C4-C20,123.1
C5-C4-C20,118.4
C4-C5-N6,123.7
C5-N6-C7,117.2
N6-C7-C8,124.0
C7-C8-N9,116.4
C7-C8-C20,118.2
N9-C8-C20,125.4
C8-N9-C10,125.7
N9-C10-O11,124.8

### CP(C)c1cncc(NC[C@H]2CCO2)n1

bond,length (Å)
C1-P2,1.836
P2-C3,1.838
P2-C4,1.840
C4:C5,1.382
C5:N6,1.349
N6:C7,1.314
C7:C8,1.418
C8-N9,1.370
N9-C10,1.446
C10-C11,1.508
C11-C12,1.534
C12-C13,1.531
C13-O14,1.448
C8:N15,1.325
N15:C4,1.350
O14-C11,1.451

angle,value (degrees)
C1-P2-C3,98.6
C1-P2-C4,98.8
C3-P2-C4,98.3
P2-C4-C5,119.6
P2-C4-N15,119.0
C5-C4-N15,121.4
C4-C5-N6,122.0
C5-N6-C7,116.5
N6-C7-C8,122.2
C7-C8-N9,119.8
C7-C8-N15,121.1
N9-C8-N15,119.1
C8-N9-C10,120.7
N9-C10-C11,109.5